Acidities (computed, gas phase, 298.15 K, from a machine-learned potential, ±0.4 kcal/mol):

**COC(O)(CF)CCF**

| ion formed | atom | deprotonation enthalpy (kcal/mol) |
| --- | --- | --- |
| COC([O-])(CF)CCF | O | 354.1 |

**CC(CBr)CCN**

| ion formed | atom | deprotonation enthalpy (kcal/mol) |
| --- | --- | --- |
| CC(CBr)CC[NH-] | N | 390.1 |

**OC(O)CCl**

| ion formed | atom | deprotonation enthalpy (kcal/mol) |
| --- | --- | --- |
| [O-]C(O)CCl | O | 355.2 |